Calculated tautomers (gas phase, 298.15 K, machine-learned potential, ±0.4 kcal/mol):

tautomer A: tautomer B, ΔH (A to B) (kcal/mol), ΔG (A to B) (kcal/mol)
C=C(O)NC(C)C(=O)O: CC(=O)NC(C)C(=O)O, -25.4, -25.4
CC(O)=NC(C)=C(O)O: CC(=O)NC(C)C(=O)O, -34.5, -34.2
CC(=O)NC(C)=C(O)O: CC(=O)NC(C)C(=O)O, -19.2, -19.2
C=C(O)NC(C)=C(O)O: CC(=O)NC(C)C(=O)O, -46.2, -45.8